## Enthalpies of isomers of C7H9F3O3, calculated (isolated molecules, 298.15 K, ±0.02 eV)

isomer: ΔH relative to the lowest isomer listed (eV)
C=C[C@@H](O/C=C/OC)OC(F)(F)F: 1.961
O=C[C@@H](/C=C\OC(F)(F)F)CCO: 0.870
C=CO[C@@H](/C=C/OC)OC(F)(F)F: 1.714
CC/C=C/C(=O)OCOC(F)(F)F: 0.000